## Proton affinity by substituent, calculated (isolated molecules, 298.15 K, ±0.5 kcal/mol)

substituent	molecule	product	proton affinity (kcal/mol)
cyano	CSc1cnc(C#N)cn1	CSc1cnc(C#N)c[nH+]1	201.6
tert-butyl	CSc1cnc(C(C)(C)C)cn1	CSc1cnc(C(C)(C)C)c[nH+]1	218.8
acetamido	CSc1cnc(NC(C)=O)cn1	CSc1cnc(NC(C)=O)c[nH+]1	219.0
mercapto	CSc1cnc(S)cn1	CSc1cnc(S)c[nH+]1	213.0
formyl	CSc1cnc(C=O)cn1	CSc1cnc(C=O)c[nH+]1	208.2
nitro	CSc1cnc([N+](=O)[O-])cn1	CSc1cnc([N+](=O)[O-])c[nH+]1	201.0
methylsulfonyl	CSc1cnc(S(C)(=O)=O)cn1	CSc1cnc(S(C)(=O)=O)c[nH+]1	206.6
hydroxymethyl	CSc1cnc(CO)cn1	CSc1cnc(CO)c[nH+]1	217.3

substituent	molecule	product	proton affinity (kcal/mol)
nitro	O=[N+]([O-])c1ccncc1	O=[N+]([O-])c1cc[nH+]cc1	208.9
ethynyl	C#Cc1ccncc1	C#Cc1cc[nH+]cc1	222.1
dimethylamino	CN(C)c1ccncc1	CN(C)c1cc[nH+]cc1	240.4
carboxy	O=C(O)c1ccncc1	O=C(O)c1cc[nH+]cc1	217.9
tert-butyl	CC(C)(C)c1ccncc1	CC(C)(C)c1cc[nH+]cc1	228.8
isopropyl	CC(C)c1ccncc1	CC(C)c1cc[nH+]cc1	228.0
acetyl	CC(=O)c1ccncc1	CC(=O)c1cc[nH+]cc1	219.4
hydroxymethyl	OCc1ccncc1	OCc1cc[nH+]cc1	227.2

substituent	molecule	product	proton affinity (kcal/mol)
benzyl	Clc1ccnc(Cc2ccccc2)c1	Clc1cc[nH+]c(Cc2ccccc2)c1	228.5
carbamoyl	NC(=O)c1cc(Cl)ccn1	NC(=O)c1cc(Cl)cc[nH+]1	216.9
amino	Nc1cc(Cl)ccn1	Nc1cc(Cl)cc[nH+]1	222.9
dimethylamino	CN(C)c1cc(Cl)ccn1	CN(C)c1cc(Cl)cc[nH+]1	229.2
nitro	O=[N+]([O-])c1cc(Cl)ccn1	O=[N+]([O-])c1cc(Cl)cc[nH+]1	206.2
methoxy	COc1cc(Cl)ccn1	COc1cc(Cl)cc[nH+]1	220.0
aminomethyl	NCc1cc(Cl)ccn1	NCc1cc(Cl)cc[nH+]1	230.5
carboxy	O=C(O)c1cc(Cl)ccn1	O=C(O)c1cc(Cl)cc[nH+]1	215.7